**Calculated reaction energies (gas phase, 298.15 K, from a machine-learned potential, ±0.9 kcal/mol)**

reaction	type	heat of reaction (kcal/mol)
C=C(S)COC=CC#CC + 1,3-butadiene (C=CC=C) -> CC#CC=COCC1(S)CC=CCC1	Diels-Alder reaction with 1,3-butadiene	-39.9
C=C(S)COC=CC#CC + hydrogen ([H][H]) -> C=C(S)COC=CC=CC	hydrogenation of the C#C bond to C=C	-39.1
C=C(S)COC=CC#CC + methane (C) -> C=CS + CC#CC=COCC	exchange of groups with methane	4.5
C=C(S)COC=CC#CC + chlorine (ClCl) -> C=C(S)C(Cl)OC=CC#CC + hydrogen chloride (Cl)	chlorination of a saturated carbon	-29.2
C=C(S)COC=CC#CC + bromine (BrBr) -> CC#CC=COCC(S)(Br)CBr	addition of bromine to the C=C bond	-22.9
C=C(S)COC=CC#CC + hydrogen ([H][H]) -> C=C(S)COCCC#CC	hydrogenation of the C=C bond	-23.8
C=C(S)COC=CC#CC + hydrogen ([H][H]) -> CC#CC=COCC(C)S	hydrogenation of the C=C bond	-29.8
C=C(S)COC=CC#CC + hydrogen chloride (Cl) -> CC#CC=COCC(C)(S)Cl	addition of hydrogen chloride to the C=C bond	-14.2
COc1c[nH]c2cc(-c3ccccc3)ccc12 + chlorine (ClCl) -> ClCOc1c[nH]c2cc(-c3ccccc3)ccc12 + hydrogen chloride (Cl)	chlorination of a saturated carbon	-30.7
COc1c[nH]c2cc(-c3ccccc3)ccc12 + nitric acid (O[N+](=O)[O-]) -> COc1c[nH]c2c([N+](=O)[O-])c(-c3ccccc3)ccc12 + water (O)	nitration of the aromatic ring with nitric acid	-28.8
COc1c[nH]c2cc(-c3ccccc3)ccc12 + chlorine (ClCl) -> COc1c(Cl)[nH]c2cc(-c3ccccc3)ccc12 + hydrogen chloride (Cl)	chlorination of the aromatic ring	-25.5
COc1c[nH]c2cc(-c3ccccc3)ccc12 + chlorine (ClCl) -> COc1c[nH]c2cc(-c3cccc(Cl)c3)ccc12 + hydrogen chloride (Cl)	chlorination of the aromatic ring	-29.8
COc1c[nH]c2cc(-c3ccccc3)ccc12 + nitric acid (O[N+](=O)[O-]) -> COc1c[nH]c2cc(-c3cccc([N+](=O)[O-])c3)ccc12 + water (O)	nitration of the aromatic ring with nitric acid	-31.3
CS(=O)(=O)OCc1ccc(C(F)(F)F)cc1 + chlorine (ClCl) -> CS(=O)(=O)OCc1ccc(C(F)(F)F)c(Cl)c1 + hydrogen chloride (Cl)	chlorination of the aromatic ring	-25.6
CS(=O)(=O)OCc1ccc(C(F)(F)F)cc1 + nitric acid (O[N+](=O)[O-]) -> CS(=O)(=O)OCc1ccc(C(F)(F)F)c([N+](=O)[O-])c1 + water (O)	nitration of the aromatic ring with nitric acid	-20.3
CS(=O)(=O)OCc1ccc(C(F)(F)F)cc1 + chlorine (ClCl) -> CS(=O)(=O)OC(Cl)c1ccc(C(F)(F)F)cc1 + hydrogen chloride (Cl)	chlorination of a saturated carbon	-26.8
CS(=O)(=O)OCc1ccc(C(F)(F)F)cc1 + chlorine (ClCl) -> O=S(=O)(CCl)OCc1ccc(C(F)(F)F)cc1 + hydrogen chloride (Cl)	chlorination of a saturated carbon	-21.9
CS(=O)(=O)OCc1ccc(C(F)(F)F)cc1 + water (O) -> CS(=O)(=O)O + OCc1ccc(C(F)(F)F)cc1	hydrolysis of the sulfonate or sulfate	5.0
CS(=O)(=O)OCc1ccc(C(F)(F)F)cc1 + methane (C) -> Cc1ccc(COS(C)(=O)=O)cc1 + fluoroform (FC(F)F)	exchange of groups with methane	4.2
CS(=O)(=O)OCc1ccc(C(F)(F)F)cc1 + methane (C) -> methyl methanesulfonate (COS(C)(=O)=O) + Cc1ccc(C(F)(F)F)cc1	exchange of groups with methane	4.1
CS(=O)(=O)OCc1ccc(C(F)(F)F)cc1 + chlorine (ClCl) -> CS(=O)(=O)OCc1ccc(C(F)(F)F)cc1Cl + hydrogen chloride (Cl)	chlorination of the aromatic ring	-27.2